**Reaction enthalpies from bond strengths (calculated, gas phase, 298.15 K, bond dissociation enthalpies in kJ/mol, machine-learned potential, ±2 kJ/mol)**

Nc1cnc(O)[nH]1 + chloromethane, CCl → COc1ncc(N)[nH]1 + hydrogen chloride, Cl; broken O-H in Nc1cnc(O)[nH]1 300, C-Cl in chloromethane, CCl 350; formed O-C in COc1ncc(N)[nH]1 206, H-Cl in hydrogen chloride, Cl 431; ΔH 650 - 637 = 13 kJ/mol